Conformers, computed (isolated molecules, atoms numbered as in the SMILES, hydrogens last, ±0.1 kcal/mol):

**CS(=O)(=O)CC(=O)CBr**

| conformer | shape | ΔE (kcal/mol) |
| --- | --- | --- |
| 1 | C1-S2-C5-C6 -71°; S2-C5-C6-O7 86°; C5-C6-C8-Br9 -69° | 0.00 |
| 2 | C1-S2-C5-C6 66°; S2-C5-C6-O7 -86°; C5-C6-C8-Br9 -177° | 1.69 |
| 3 | C1-S2-C5-C6 176°; S2-C5-C6-O7 -111°; C5-C6-C8-Br9 68° | 2.69 |
| 4 | C1-S2-C5-C6 68°; S2-C5-C6-O7 -56°; C5-C6-C8-Br9 -62° | 3.23 |

**CC(C)[C@]1(B(O)O)Nc2ccccc2CC[C@H]1F**

| conformer | shape | ΔE (kcal/mol) |
| --- | --- | --- |
| 1 | C1-C2-C4-B5 53°; C2-C4-B5-O6 -95°; C4-B5-O6-H26 -180°; C4-B5-O7-H27 9°; hydrogen bond N8-H···O6 2.15 Å | 0.00 |
| 2 | C1-C2-C4-B5 66°; C2-C4-B5-O6 42°; C4-B5-O6-H26 176°; C4-B5-O7-H27 -10° | 0.29 |
| 3 | C1-C2-C4-B5 -69°; C2-C4-B5-O6 -87°; C4-B5-O6-H26 179°; C4-B5-O7-H27 6° | 2.23 |
| 4 | C1-C2-C4-B5 -44°; C2-C4-B5-O6 -83°; C4-B5-O6-H26 -17°; C4-B5-O7-H27 -178° | 2.92 |
| 5 | C1-C2-C4-B5 -68°; C2-C4-B5-O6 -99°; C4-B5-O6-H26 177°; C4-B5-O7-H27 178°; hydrogen bond N8-H···O6 2.22 Å | 9.04 |

**CON(C(=O)O)c1ccco1**

| conformer | shape | ΔE (kcal/mol) |
| --- | --- | --- |
| 1 | C1-O2-N3-C4 -120°; O2-N3-C4-O5 -169°; N3-C4-O6-H15 -10°; O2-N3-C7-C8 104°; hydrogen bond O6-H···O2 1.87 Å | 0.00 |
| 2 | C1-O2-N3-C4 102°; O2-N3-C4-O5 163°; N3-C4-O6-H15 -177°; O2-N3-C7-C8 -112° | 0.04 |
| 3 | C1-O2-N3-C4 -89°; O2-N3-C4-O5 11°; N3-C4-O6-H15 -176°; O2-N3-C7-C8 94° | 0.10 |

**C=CCC[SiH2][S@](C)=O**

| conformer | shape | ΔE (kcal/mol) |
| --- | --- | --- |
| 1 | C1-C2-C3-C4 -117°; C2-C3-C4-Si5 60°; C3-C4-Si5-S6 51°; C4-Si5-S6-C7 165° | 0.00 |
| 2 | C1-C2-C3-C4 119°; C2-C3-C4-Si5 -57°; C3-C4-Si5-S6 80°; C4-Si5-S6-C7 153° | 0.03 |
| 3 | C1-C2-C3-C4 -119°; C2-C3-C4-Si5 -180°; C3-C4-Si5-S6 60°; C4-Si5-S6-C7 165° | 0.28 |
| 4 | C1-C2-C3-C4 0°; C2-C3-C4-Si5 -179°; C3-C4-Si5-S6 -69°; C4-Si5-S6-C7 170° | 0.39 |
| 5 | C1-C2-C3-C4 0°; C2-C3-C4-Si5 180°; C3-C4-Si5-S6 66°; C4-Si5-S6-C7 62° | 0.61 |

**O[C@@H](CCCl)[C@H](O)CCl**

| conformer | shape | ΔE (kcal/mol) |
| --- | --- | --- |
| 1 | H10-O1-C2-C3 50°; O1-C2-C3-C4 -81°; C2-C3-C4-Cl5 64°; O1-C2-C6-O7 175°; C2-C6-O7-H17 -173° | 0.00 |
| 2 | H10-O1-C2-C3 51°; O1-C2-C3-C4 -82°; C2-C3-C4-Cl5 64°; O1-C2-C6-O7 178°; C2-C6-O7-H17 -80° | 0.14 |
| 3 | H10-O1-C2-C3 -79°; O1-C2-C3-C4 -58°; C2-C3-C4-Cl5 -68°; O1-C2-C6-O7 -61°; C2-C6-O7-H17 175°; hydrogen bond O1-H···O7 2.24 Å | 0.28 |
| 4 | H10-O1-C2-C3 -179°; O1-C2-C3-C4 175°; C2-C3-C4-Cl5 58°; O1-C2-C6-O7 58°; C2-C6-O7-H17 -173° | 0.83 |
| 5 | H10-O1-C2-C3 -79°; O1-C2-C3-C4 -56°; C2-C3-C4-Cl5 -178°; O1-C2-C6-O7 -59°; C2-C6-O7-H17 174°; hydrogen bond O1-H···O7 2.21 Å | 1.22 |

**O=C(O)[C@]1(CN[C@H]2CCC[C@@H](CCO)O2)CCC[C@H]2OCC[C@@H]2S1**

| conformer | shape | ΔE (kcal/mol) |
| --- | --- | --- |
| 1 | O1-C2-O3-H25 -1°; O1-C2-C4-C5 -38°; C2-C4-C5-N6 -63°; C4-C5-N6-C7 -106°; C5-N6-C7-C8 -177°; N6 on C7 equatorial; C12 on C11 equatorial | 0.00 |
| 2 | O1-C2-O3-H25 -179°; O1-C2-C4-C5 32°; C2-C4-C5-N6 40°; C4-C5-N6-C7 58°; C5-N6-C7-C8 160°; N6 on C7 equatorial; C12 on C11 equatorial | 0.92 |
| 3 | O1-C2-O3-H25 0°; O1-C2-C4-C5 -92°; C2-C4-C5-N6 -76°; C4-C5-N6-C7 -175°; C5-N6-C7-C8 176°; N6 on C7 equatorial; C12 on C11 equatorial; hydrogen bond O14-H···O15 1.94 Å | 2.23 |
| 4 | O1-C2-O3-H25 2°; O1-C2-C4-C5 -132°; C2-C4-C5-N6 58°; C4-C5-N6-C7 -167°; C5-N6-C7-C8 179° | 3.00 |